Computed effects of one substituent (gas phase, 298.15 K, ±0.5 kcal/mol):

Bond dissociation enthalpy:

substituent: molecule; product; bond dissociation enthalpy (kcal/mol)
H: CS(=O)CC=O; CS(=O)[CH]C=O + [H]; 92.0
bromo: CS(=O)CC(=O)Br; CS(=O)[CH]C(=O)Br + [H]; 93.0
chloro: CS(=O)CC(=O)Cl; CS(=O)[CH]C(=O)Cl + [H]; 93.1
acetyl: CC(=O)C(=O)CS(C)=O; CC(=O)C(=O)[CH]S(C)=O + [H]; 93.2
methylthio: CSC(=O)CS(C)=O; CSC(=O)[CH]S(C)=O + [H]; 93.6
4-methylphenyl: Cc1ccc(C(=O)CS(C)=O)cc1; Cc1ccc(C(=O)[CH]S(C)=O)cc1 + [H]; 93.9
mercapto: CS(=O)CC(=O)S; CS(=O)[CH]C(=O)S + [H]; 95.3
2-hydroxyethyl: CS(=O)CC(=O)CCO; CS(=O)[CH]C(=O)CCO + [H]; 95.6
phenoxy: CS(=O)CC(=O)Oc1ccccc1; CS(=O)[CH]C(=O)Oc1ccccc1 + [H]; 95.6
hydroxymethyl: CS(=O)CC(=O)CO; CS(=O)[CH]C(=O)CO + [H]; 96.2
amino: CS(=O)CC(N)=O; CS(=O)[CH]C(N)=O + [H]; 97.3

bromo: CC(O)CBr; C[C](O)CBr + [H]; 89.6
acetoxy: CC(=O)OCC(C)O; C[C](O)COC(C)=O + [H]; 91.1
methylsulfonyl: CC(O)CS(C)(=O)=O; C[C](O)CS(C)(=O)=O + [H]; 91.6
aminomethyl: CC(O)CCN; C[C](O)CCN + [H]; 92.2
dimethylamino: CC(O)CN(C)C; C[C](O)CN(C)C + [H]; 92.4
amino: CC(O)CN; C[C](O)CN + [H]; 92.8
tert-butyl: CC(O)CC(C)(C)C; C[C](O)CC(C)(C)C + [H]; 92.9
carbamoyl: CC(O)CC(N)=O; C[C](O)CC(N)=O + [H]; 93.1
chloro: CC(O)CCl; C[C](O)CCl + [H]; 93.3
mercapto: CC(O)CS; C[C](O)CS + [H]; 93.4
acetyl: CC(=O)CC(C)O; C[C](O)CC(C)=O + [H]; 93.5
nitro: CC(O)C[N+](=O)[O-]; C[C](O)C[N+](=O)[O-] + [H]; 93.6
isopropyl: CC(C)CC(C)O; C[C](O)CC(C)C + [H]; 93.7
formyl: CC(O)CC=O; C[C](O)CC=O + [H]; 93.8
carboxy: CC(O)CC(=O)O; C[C](O)CC(=O)O + [H]; 93.9
H: CC(C)O; C[C](C)O + [H]; 94.0
phenyl: CC(O)Cc1ccccc1; C[C](O)Cc1ccccc1 + [H]; 94.3
trifluoromethyl: CC(O)CC(F)(F)F; C[C](O)CC(F)(F)F + [H]; 94.5
ethynyl: C#CCC(C)O; C#CC[C](C)O + [H]; 94.7
cyano: CC(O)CC#N; C[C](O)CC#N + [H]; 95.3

Hydrolysis of the C(=O)-N bond with O:

substituent: molecule; product; reaction enthalpy (kcal/mol)
chloro: O=CC(Cl)NC(=O)c1ccccc1; NC(Cl)C=O + O=C(O)c1ccccc1; 1.6
fluoro: O=CC(F)NC(=O)c1ccccc1; NC(F)C=O + O=C(O)c1ccccc1; 1.7
acetoxy: CC(=O)OC(C=O)NC(=O)c1ccccc1; CC(=O)OC(N)C=O + O=C(O)c1ccccc1; 2.9
nitro: O=CC(NC(=O)c1ccccc1)[N+](=O)[O-]; NC(C=O)[N+](=O)[O-] + O=C(O)c1ccccc1; 3.6
trifluoromethyl: O=CC(NC(=O)c1ccccc1)C(F)(F)F; NC(C=O)C(F)(F)F + O=C(O)c1ccccc1; 3.8
hydroxy: O=CC(O)NC(=O)c1ccccc1; NC(O)C=O + O=C(O)c1ccccc1; 3.8
methoxycarbonyl: COC(=O)C(C=O)NC(=O)c1ccccc1; COC(=O)C(N)C=O + O=C(O)c1ccccc1; 4.2
methoxy: COC(C=O)NC(=O)c1ccccc1; COC(N)C=O + O=C(O)c1ccccc1; 4.9
vinyl: C=CC(C=O)NC(=O)c1ccccc1; C=CC(N)C=O + O=C(O)c1ccccc1; 5.4
formyl: O=CC(C=O)NC(=O)c1ccccc1; NC(C=O)C=O + O=C(O)c1ccccc1; 5.4
mercapto: O=CC(S)NC(=O)c1ccccc1; NC(S)C=O + O=C(O)c1ccccc1; 5.5
phenyl: O=CC(NC(=O)c1ccccc1)c1ccccc1; NC(C=O)c1ccccc1 + O=C(O)c1ccccc1; 5.5
dimethylamino: CN(C)C(C=O)NC(=O)c1ccccc1; CN(C)C(N)C=O + O=C(O)c1ccccc1; 5.8
aminomethyl: NCC(C=O)NC(=O)c1ccccc1; NCC(N)C=O + O=C(O)c1ccccc1; 5.8
acetyl: CC(=O)C(C=O)NC(=O)c1ccccc1; CC(=O)C(N)C=O + O=C(O)c1ccccc1; 6.2
methyl: CC(C=O)NC(=O)c1ccccc1; CC(N)C=O + O=C(O)c1ccccc1; 6.3
isopropyl: CC(C)C(C=O)NC(=O)c1ccccc1; CC(C)C(N)C=O + O=C(O)c1ccccc1; 6.4
tert-butyl: CC(C)(C)C(C=O)NC(=O)c1ccccc1; CC(C)(C)C(N)C=O + O=C(O)c1ccccc1; 6.4
cyclopropyl: O=CC(NC(=O)c1ccccc1)C1CC1; NC(C=O)C1CC1 + O=C(O)c1ccccc1; 6.7
amino: NC(C=O)NC(=O)c1ccccc1; NC(N)C=O + O=C(O)c1ccccc1; 6.7